**Calculated isomers (gas phase, 298.15 K, ±0.01 eV)**

**C12H13Cl**

isomer: enthalpy above the lowest of these (eV)
- C=C(/C=C\c1ccc(C)cc1)CCl: 0.201
- C=C(/C=C/c1ccc(C)cc1)CCl: 0.000

**C10H12N2O**

- CC(=O)[C@H]1N[C@@H]1c1ccc(N)cc1: 0.000
- CC(=O)[C@H]1N[C@H]1c1ccc(N)cc1: 0.140

**C5H6N2**

- Cc1cccnn1: 0.871
- Cc1cncnc1: 0.000

**C8H9F2NO3**

- CC(=O)C[C@H]1C(=O)NC(=O)[C@@H]1C(F)F: 0.000
- CC(=O)C[C@H]1C(=O)NC(=O)[C@H]1C(F)F: 0.109